## Electron affinities of radicals (calculated, gas phase, 298.15 K, ±1.9 kJ/mol)

radical: anion, electron affinity (kJ/mol)
CP(C)C[CH]S(C)=O: CP(C)C[CH-]S(C)=O, 165.1
[CH2]S(=O)CCP(C)C: [CH2-]S(=O)CCP(C)C, 177.3